# Computed conformers (isolated molecules, atoms numbered as in the SMILES, hydrogens last, ±0.4 kJ/mol)

## C1CC[C@@]2(O[C@@H]3CCSC3)CCCOC[C@H]2C1

conformer  shape                                                                                             ΔE (kJ/mol)
1          C3-C4-O5-C6 57°; C4-O5-C6-C7 -107°; O5 on C4 equatorial; C11 on C4 axial; C15 on C16 equatorial   0.0
2          C3-C4-O5-C6 -55°; C4-O5-C6-C7 -135°; O5 on C4 equatorial; C11 on C4 axial; C15 on C16 equatorial  1.1
3          C3-C4-O5-C6 65°; C4-O5-C6-C7 -133°; O5 on C4 axial; C11 on C4 equatorial; C15 on C16 axial        5.4
4          C3-C4-O5-C6 175°; C4-O5-C6-C7 -136°; O5 on C4 axial; C11 on C4 equatorial; C15 on C16 axial       8.2
5          C3-C4-O5-C6 -86°; C4-O5-C6-C7 -169°; O5 on C4 equatorial; C11 on C4 axial; C15 on C16 equatorial  8.7

## C1CC[C@@]2(O[C@H]3CCSC3)CCCOC[C@@H]2C1

conformer  shape                                                                                            ΔE (kJ/mol)
1          C3-C4-O5-C6 71°; C4-O5-C6-C7 139°; O5 on C4 axial; C11 on C4 equatorial; C15 on C16 equatorial   0.0
2          C3-C4-O5-C6 62°; C4-O5-C6-C7 115°; O5 on C4 axial; C11 on C4 equatorial; C15 on C16 equatorial   1.0
3          C3-C4-O5-C6 50°; C4-O5-C6-C7 92°; O5 on C4 axial; C11 on C4 equatorial; C15 on C16 equatorial    4.4
4          C3-C4-O5-C6 83°; C4-O5-C6-C7 169°; O5 on C4 axial; C11 on C4 equatorial; C15 on C16 equatorial   4.7
5          C3-C4-O5-C6 158°; C4-O5-C6-C7 146°; O5 on C4 axial; C11 on C4 equatorial; C15 on C16 equatorial  10.9

## C1CC[C@@]2(O[C@@H]3N[C@@H]4CCC[C@@H]5CCO[C@]54O3)CCCO[C@@H]2C1

conformer  shape                                                                                                                                                                                                                                               ΔE (kJ/mol)
1          C3-C4-O5-C6 63°; C4-O5-C6-N7 -156°; O5 on C4 axial; C18 on C4 equatorial; O21 on C22 equatorial; C3 on C4 equatorial; O5 on C4 axial; C23 on C22 equatorial; N7 on C8 equatorial; C13 on C12 equatorial; O15 on C16 equatorial; O17 on C16 axial    0.0
2          C3-C4-O5-C6 -162°; C4-O5-C6-N7 -117°                                                                                                                                                                                                                12.3
3          C3-C4-O5-C6 -155°; C4-O5-C6-N7 -131°; O5 on C4 axial; C18 on C4 equatorial; O21 on C22 equatorial; C3 on C4 equatorial; O5 on C4 axial; C23 on C22 equatorial; N7 on C8 equatorial; C13 on C12 equatorial; O15 on C16 equatorial; O17 on C16 axial  15.2
4          C3-C4-O5-C6 69°; C4-O5-C6-N7 -148°                                                                                                                                                                                                                  24.5
5          C3-C4-O5-C6 73°; C4-O5-C6-N7 -149°                                                                                                                                                                                                                  24.7